Reaction energies, calculated (gas phase, 298.15 K, machine-learned potential, ±0.7 kcal/mol)

reaction                                                                                                    heat of reaction (kcal/mol)
C=C(C)C(=O)CCC(=O)C(=O)O + hydrogen, [H][H] → CC(C)C(=O)CCC(=O)C(=O)O                                       -27.4
C=C(C)C(=O)CCC(=O)C(=O)O + methane, C → C=C(C)C(=O)CC + pyruvic acid, CC(=O)C(=O)O                          3.8
C=C(C)C(=O)CCC(=O)C(=O)O + water, O → C=C(C)C(O)(O)CCC(=O)C(=O)O                                            -2.9
C=C(C)C(=O)CCC(=O)C(=O)O + hydrogen, [H][H] → C=C(C)C(O)CCC(=O)C(=O)O                                       -12.6
C=C(C)C(=O)CCC(=O)OC + methane, C → C=CC(=O)CCC(=O)OC + ethane, CC                                          6.6
C=C(C)C(=O)CCC(=O)OC + water, O → COC(=O)CCC(=O)C(C)CO                                                      -6.4
C=C(C)C(=O)CCC(=O)OC + hydrogen bromide, Br → COC(=O)CCC(=O)C(C)CBr                                         -14.1
C=C(C)C(=O)CCC(=O)OC + water, O → C=C(C)C(=O)CCC(=O)O + methanol, CO                                        5.0
C=C(C)C(=O)CCC(=O)c1ccc(N)cc1 + chlorine, ClCl → C=C(C)C(=O)CCC(=O)c1ccc(N)c(Cl)c1 + hydrogen chloride, Cl  -30.4
C=C(C)C(=O)CCC(=O)c1ccc(N)cc1 + methylamine, CN → C=C(C)C(CCC(=O)c1ccc(N)cc1)=NC + water, O                 0.7
C=C(C)C(=O)CCC(=O)c1ccc(N)cc1 + hydrogen chloride, Cl → CC(C)(Cl)C(=O)CCC(=O)c1ccc(N)cc1                    -15.7
C=C(C)C(=O)CCC(=O)c1ccc(N)cc1 + water, O → C=C(C)C(O)(O)CCC(=O)c1ccc(N)cc1                                  -2.7